## Proton affinities, computed (isolated molecules, 298.15 K, machine-learned potential, ±0.6 kcal/mol)

### O=C(C=Cc1cccs1)OCC(F)F

ion formed                  atom  proton affinity (kcal/mol)
[OH+]=C(C=Cc1cccs1)OCC(F)F  O     204.9

### O=CCCc1ccc(F)cc1

ion formed            atom  proton affinity (kcal/mol)
[OH+]=CCCc1ccc(F)cc1  O     194.6

### NC(NC(=O)c1ccccc1)c1ccccc1

ion formed                       atom  proton affinity (kcal/mol)
[NH3+]C(NC(=O)c1ccccc1)c1ccccc1  N     229.0
NC(NC(=[OH+])c1ccccc1)c1ccccc1   O     228.1